## Bonds broken and formed (calculated, gas phase, 298.15 K, bond dissociation enthalpies in kJ/mol, from a machine-learned potential, ±2 kJ/mol)

FC(F)C=CC1CCC1 + CCl → CC=CC(F)F + ClC1CCC1: ΔH -13.1 kJ/mol
  broken: C-C in FC(F)C=CC1CCC1 433.8, C-Cl in CCl 349.7
  formed: C-C in CC=CC(F)F 431.6, C-Cl in ClC1CCC1 365.0